Conformers of OCn1cncc1/C=N\O, computed (isolated molecules, atoms numbered as in the SMILES, hydrogens last, ±0.4 kJ/mol)

conformer: shape, relative energy (kJ/mol)
1: H11-O1-C2-N3 60°; O1-C2-N3-C4 -112°; C6-C7-C8-N9 -6°; C8-N9-O10-H17 -179°, 0.0
2: H11-O1-C2-N3 -70°; O1-C2-N3-C4 -85°; C6-C7-C8-N9 148°; C8-N9-O10-H17 -177°; hydrogen bond O1-H···O10 2.02 Å, 0.6